Effects of one substituent (calculated, isolated molecules, 298.15 K, from a machine-learned potential, ±2 kJ/mol):

Bond dissociation enthalpy:

substituent: molecule | product | bond dissociation enthalpy (kJ/mol)
carboxymethyl: O=C(O)Cc1cccnc1CC(=O)O | O=C(O)Cc1c[c]cnc1CC(=O)O + [H] | 478.1
cyclobutyl: O=C(O)Cc1cccnc1C1CCC1 | O=C(O)Cc1c[c]cnc1C1CCC1 + [H] | 474.7
fluoro: O=C(O)Cc1cccnc1F | O=C(O)Cc1c[c]cnc1F + [H] | 480.0
difluoromethyl: O=C(O)Cc1cccnc1C(F)F | O=C(O)Cc1c[c]cnc1C(F)F + [H] | 475.7
dihydroxyboryl: O=C(O)Cc1cccnc1B(O)O | O=C(O)Cc1c[c]cnc1B(O)O + [H] | 473.8
aminomethyl: NCc1ncccc1CC(=O)O | NCc1nc[c]cc1CC(=O)O + [H] | 475.3
H: 3-carboxymethylpyridine (O=C(O)Cc1cccnc1) | O=C(O)Cc1c[c]cnc1 + [H] | 473.7
4-methylphenyl: Cc1ccc(-c2ncccc2CC(=O)O)cc1 | Cc1ccc(-c2nc[c]cc2CC(=O)O)cc1 + [H] | 474.6
phenyl: O=C(O)Cc1cccnc1-c1ccccc1 | O=C(O)Cc1c[c]cnc1-c1ccccc1 + [H] | 474.8
hydroxy: O=C(O)Cc1cccnc1O | O=C(O)Cc1c[c]cnc1O + [H] | 480.1
benzyl: O=C(O)Cc1cccnc1Cc1ccccc1 | O=C(O)Cc1c[c]cnc1Cc1ccccc1 + [H] | 474.5

Deprotonation enthalpy:

substituent: molecule | product | deprotonation enthalpy (kJ/mol)
nitro: O=C=CC[N+](=O)[O-] | O=C=C[CH-][N+](=O)[O-] | 1444.6
methylsulfinyl: CS(=O)CC=C=O | CS(=O)[CH-]C=C=O | 1531.6
carboxy: O=C=CCC(=O)O | O=C=C[CH-]C(=O)O | 1493.7
carbamoyl: NC(=O)CC=C=O | NC(=O)[CH-]C=C=O | 1516.9
formyl: O=C=CCC=O | O=C=C[CH-]C=O | 1471.1
cyano: N#CCC=C=O | N#C[CH-]C=C=O | 1511.3
methoxycarbonyl: COC(=O)CC=C=O | COC(=O)[CH-]C=C=O | 1506.0
methylsulfonyl: CS(=O)(=O)CC=C=O | CS(=O)(=O)[CH-]C=C=O | 1501.8
acetyl: CC(=O)CC=C=O | CC(=O)[CH-]C=C=O | 1488.3

difluoromethyl: N#Cc1ccc(C(O)CC(=O)CC(F)F)cc1 | N#Cc1ccc(C(O)CC(=O)[CH-]C(F)F)cc1 | 1382.8
fluoro: N#Cc1ccc(C(O)CC(=O)CF)cc1 | N#Cc1ccc(C(O)CC(=O)[CH-]F)cc1 | 1435.1
bromo: N#Cc1ccc(C(O)CC(=O)CBr)cc1 | N#Cc1ccc(C(O)CC(=O)[CH-]Br)cc1 | 1402.8
H: CC(=O)CC(O)c1ccc(C#N)cc1 | [CH2-]C(=O)CC(O)c1ccc(C#N)cc1 | 1446.9
isopropenyl: C=C(C)CC(=O)CC(O)c1ccc(C#N)cc1 | C=C(C)[CH-]C(=O)CC(O)c1ccc(C#N)cc1 | 1420.9
aminomethyl: N#Cc1ccc(C(O)CC(=O)CCN)cc1 | N#Cc1ccc(C(O)CC(=O)[CH-]CN)cc1 | 1435.8
mercapto: N#Cc1ccc(C(O)CC(=O)CS)cc1 | N#Cc1ccc(C(O)CC(=O)[CH-]S)cc1 | 1406.5